**Binding of pairs of molecules, computed (isolated molecules, best geometry found, against the relaxed molecules far apart, ±0.004 eV)**

{"pair": "NCS(N)(=O)=O with C", "interaction_energy_ev": -0.067, "closest_contact": "H···H 2.47 Å"}
{"pair": "c1ccncc1 with C1CO1", "interaction_energy_ev": -0.187, "closest_contact": "H···O 2.40 Å"}
{"pair": "N#CC/C=C/Cl with CSC", "interaction_energy_ev": -0.225, "closest_contact": "H···H 2.63 Å"}
{"pair": "N#CC=C=C[SiH3] with Clc1ccccc1", "interaction_energy_ev": -0.257, "closest_contact": "H···C 2.86 Å"}
{"pair": "CC#CC(Cl)Cl with c1cnc[nH]1", "interaction_energy_ev": -0.305, "closest_contact": "H···N 2.54 Å"}
{"pair": "CC(N)=O with BrBr", "interaction_energy_ev": -0.324, "closest_contact": "O···Br 2.56 Å"}
{"pair": "C[C@@H](O)CCO with CN(C)C", "interaction_energy_ev": -0.431, "closest_contact": "H···N 1.81 Å"}
{"pair": "C[N+](C)(C)C with COC=O", "interaction_energy_ev": -0.552, "closest_contact": "H···O 2.30 Å"}